## Effects of one substituent, computed (gas phase, 298.15 K, ±0.5 kcal/mol)

### Bond dissociation enthalpy

| substituent | molecule | product | bond dissociation enthalpy (kcal/mol) |
| --- | --- | --- | --- |
| tert-butyl | CC(C)(C)c1cccnc1P(C)(C)=O | CC(C)(C)c1c[c]cnc1P(C)(C)=O + [H] | 112.8 |
| acetamido | CC(=O)Nc1cccnc1P(C)(C)=O | CC(=O)Nc1c[c]cnc1P(C)(C)=O + [H] | 112.8 |
| methylthio | CSc1cccnc1P(C)(C)=O | CSc1c[c]cnc1P(C)(C)=O + [H] | 112.9 |
| aminomethyl | CP(C)(=O)c1ncccc1CN | CP(C)(=O)c1nc[c]cc1CN + [H] | 113.0 |
| acetoxy | CC(=O)Oc1cccnc1P(C)(C)=O | CC(=O)Oc1c[c]cnc1P(C)(C)=O + [H] | 113.2 |
| acetyl | CC(=O)c1cccnc1P(C)(C)=O | CC(=O)c1c[c]cnc1P(C)(C)=O + [H] | 113.3 |
| H | CP(C)(=O)c1ccccn1 | CP(C)(=O)c1cc[c]cn1 + [H] | 113.3 |
| ethynyl | C#Cc1cccnc1P(C)(C)=O | C#Cc1c[c]cnc1P(C)(C)=O + [H] | 113.4 |

| substituent | molecule | product | bond dissociation enthalpy (kcal/mol) |
| --- | --- | --- | --- |
| dimethylamino | CN(C)c1cc(Cl)[nH]n1 | CN(C)C1=N[N]C(Cl)=C1 + [H] | 87.0 |
| amino | Nc1cc(Cl)[nH]n1 | NC1=N[N]C(Cl)=C1 + [H] | 90.8 |
| methylthio | CSc1cc(Cl)[nH]n1 | CSC1=N[N]C(Cl)=C1 + [H] | 94.5 |
| acetamido | CC(=O)Nc1cc(Cl)[nH]n1 | CC(=O)NC1=N[N]C(Cl)=C1 + [H] | 95.4 |
| hydroxy | Oc1cc(Cl)[nH]n1 | OC1=N[N]C(Cl)=C1 + [H] | 96.2 |
| vinyl | C=Cc1cc(Cl)[nH]n1 | C=CC1=N[N]C(Cl)=C1 + [H] | 98.0 |
| acetoxy | CC(=O)Oc1cc(Cl)[nH]n1 | CC(=O)OC1=N[N]C(Cl)=C1 + [H] | 99.2 |
| tert-butyl | CC(C)(C)c1cc(Cl)[nH]n1 | CC(C)(C)C1=N[N]C(Cl)=C1 + [H] | 100.5 |
| ethynyl | C#Cc1cc(Cl)[nH]n1 | C#CC1=N[N]C(Cl)=C1 + [H] | 100.5 |
| ethyl | CCc1cc(Cl)[nH]n1 | CCC1=N[N]C(Cl)=C1 + [H] | 101.3 |
| isopropyl | CC(C)c1cc(Cl)[nH]n1 | CC(C)C1=N[N]C(Cl)=C1 + [H] | 101.4 |
| aminomethyl | NCc1cc(Cl)[nH]n1 | NCC1=N[N]C(Cl)=C1 + [H] | 101.4 |
| bromo | Clc1cc(Br)n[nH]1 | ClC1=CC(Br)=N[N]1 + [H] | 101.6 |
| benzyl | Clc1cc(Cc2ccccc2)n[nH]1 | ClC1=CC(Cc2ccccc2)=N[N]1 + [H] | 102.0 |
| hydroxymethyl | OCc1cc(Cl)[nH]n1 | OCC1=N[N]C(Cl)=C1 + [H] | 102.6 |
| H | Clc1ccn[nH]1 | ClC1=CC=N[N]1 + [H] | 103.9 |
| carbamoyl | NC(=O)c1cc(Cl)[nH]n1 | NC(=O)C1=N[N]C(Cl)=C1 + [H] | 104.0 |
| cyano | N#Cc1cc(Cl)[nH]n1 | N#CC1=N[N]C(Cl)=C1 + [H] | 104.6 |
| methoxycarbonyl | COC(=O)c1cc(Cl)[nH]n1 | COC(=O)C1=N[N]C(Cl)=C1 + [H] | 105.1 |
| methylsulfonyl | CS(=O)(=O)c1cc(Cl)[nH]n1 | CS(=O)(=O)C1=N[N]C(Cl)=C1 + [H] | 105.8 |

### Deprotonation enthalpy

| substituent | molecule | product | deprotonation enthalpy (kcal/mol) |
| --- | --- | --- | --- |
| carboxy | CS(=O)(=O)CC(O)CC(=O)O | CS(=O)(=O)[CH-]C(O)CC(=O)O | 349.5 |
| nitro | CS(=O)(=O)CC(O)C[N+](=O)[O-] | CS(=O)(=O)[CH-]C(O)C[N+](=O)[O-] | 350.6 |
| cyano | CS(=O)(=O)CC(O)CC#N | CS(=O)(=O)[CH-]C(O)CC#N | 352.4 |
| hydroxy | CS(=O)(=O)CC(O)CO | CS(=O)(=O)[CH-]C(O)CO | 355.3 |
| formyl | CS(=O)(=O)CC(O)CC=O | CS(=O)(=O)[CH-]C(O)CC=O | 355.5 |
| acetamido | CC(=O)NCC(O)CS(C)(=O)=O | CC(=O)NCC(O)[CH-]S(C)(=O)=O | 355.9 |
| chloro | CS(=O)(=O)CC(O)CCl | CS(=O)(=O)[CH-]C(O)CCl | 356.5 |
| acetyl | CC(=O)CC(O)CS(C)(=O)=O | CC(=O)CC(O)[CH-]S(C)(=O)=O | 357.0 |
| fluoro | CS(=O)(=O)CC(O)CF | CS(=O)(=O)[CH-]C(O)CF | 357.8 |
| benzyl | CS(=O)(=O)CC(O)CCc1ccccc1 | CS(=O)(=O)[CH-]C(O)CCc1ccccc1 | 358.3 |
| ethynyl | C#CCC(O)CS(C)(=O)=O | C#CCC(O)[CH-]S(C)(=O)=O | 358.9 |
| vinyl | C=CCC(O)CS(C)(=O)=O | C=CCC(O)[CH-]S(C)(=O)=O | 359.1 |
| hydroperoxy | CS(=O)(=O)CC(O)COO | CS(=O)(=O)[CH-]C(O)COO | 359.1 |
| ethyl | CCCC(O)CS(C)(=O)=O | CCCC(O)[CH-]S(C)(=O)=O | 359.6 |
| cyclopropyl | CS(=O)(=O)CC(O)CC1CC1 | CS(=O)(=O)[CH-]C(O)CC1CC1 | 359.8 |
| isopropyl | CC(C)CC(O)CS(C)(=O)=O | CC(C)CC(O)[CH-]S(C)(=O)=O | 359.9 |
| methylthio | CSCC(O)CS(C)(=O)=O | CSCC(O)[CH-]S(C)(=O)=O | 360.0 |
| methoxy | COCC(O)CS(C)(=O)=O | COCC(O)[CH-]S(C)(=O)=O | 361.8 |
| aminomethyl | CS(=O)(=O)CC(O)CCN | CS(=O)(=O)[CH-]C(O)CCN | 363.0 |
| dimethylamino | CN(C)CC(O)CS(C)(=O)=O | CN(C)CC(O)[CH-]S(C)(=O)=O | 363.4 |